Calculated conformers of C[S@](=O)CC(=S)[N+](=O)[O-] (gas phase, atoms numbered as in the SMILES, hydrogens last, ±0.1 kcal/mol):

conformer: shape | ΔE (kcal/mol)
1: C1-S2-C4-C5 -63°; S2-C4-C5-S6 -77°; C4-C5-N7-O8 -136° | 0.00
2: C1-S2-C4-C5 60°; S2-C4-C5-S6 -104°; C4-C5-N7-O8 44° | 0.04
3: C1-S2-C4-C5 -66°; S2-C4-C5-S6 -61°; C4-C5-N7-O8 -34° | 0.11
4: C1-S2-C4-C5 -47°; S2-C4-C5-S6 105°; C4-C5-N7-O8 62° | 0.16
5: C1-S2-C4-C5 179°; S2-C4-C5-S6 -89°; C4-C5-N7-O8 -13° | 0.25